Enthalpies of isomers, computed (gas phase, 298.15 K, machine-learned potential, ±0.3 kcal/mol)

C11H16N4O2

isomer	ΔH relative to the lowest isomer listed (kcal/mol)
C(=C/c1nc[nH]n1)/OC[C@@H]1C[C@H]2NCC[C@H]2O1	1.4
C(=C/c1nc[nH]n1)/OC[C@@H]1C[C@@H]2NCC[C@H]2O1	15.4
C(=C\c1nc[nH]n1)/OC[C@@H]1C[C@@H]2NCC[C@@H]2O1	0.0

C12H18N4OSSi

isomer	ΔH relative to the lowest isomer listed (kcal/mol)
C[Si](C)(C)C[C@@H](c1nnno1)[C@@H]1Cc2csnc2C1	0.3
C[Si](C)(C)C[C@@H](c1nnno1)[C@H]1Cc2csnc2C1	0.0

C7H12O4

isomer	ΔH relative to the lowest isomer listed (kcal/mol)
COC[C@@H](OC(C)=O)[C@H]1CO1	0.5
COC[C@@H](OC(C)=O)[C@@H]1CO1	0.0

C5H5NO2S

isomer	ΔH relative to the lowest isomer listed (kcal/mol)
O=Cc1nc(CO)cs1	27.8
CC(=O)Oc1nccs1	16.6
O=Cc1csc(CO)n1	27.4
Cc1nc(C(=O)O)cs1	0.0
CC(=O)Oc1cscn1	14.7
COc1csc(C=O)n1	33.8
CSc1cc(C=O)on1	59.5
COC(=O)c1cscn1	16.6

C8H13F2N3S

isomer	ΔH relative to the lowest isomer listed (kcal/mol)
N#C[C@@]1(N)C[C@@H](C(F)F)CCNCS1	0.0
N#C[C@@]1(N)C[C@H](C(F)F)CCNCS1	0.2

C13H18N4O4

isomer	ΔH relative to the lowest isomer listed (kcal/mol)
O=C(NC(=O)[C@@H]1CCCCC[C@H]1/C=N\O)Nc1cnco1	0.0
O=C(NC(=O)[C@@H]1CCCCC[C@H]1/C=N/O)Nc1cnco1	1.9
O=C(NC(=O)[C@@H]1CCCCC[C@@H]1/C=N/O)Nc1cnco1	0.5
O=C(NC(=O)[C@@H]1CCCCC[C@@H]1/C=N\O)Nc1cnco1	2.5